## Conformers, computed (isolated molecules, atoms numbered as in the SMILES, hydrogens last, from a machine-learned potential, ±0.1 kcal/mol)

### C[S@@](=O)C/N=C/CC#N

conformer,shape,relative energy (kcal/mol)
1,C1-S2-C4-N5 -60°; S2-C4-N5-C6 -81°; N5-C6-C7-C8 126°,0.00
2,C1-S2-C4-N5 -58°; S2-C4-N5-C6 -80°; N5-C6-C7-C8 -4°,0.14
3,C1-S2-C4-N5 -58°; S2-C4-N5-C6 -80°; N5-C6-C7-C8 -132°,1.31
4,C1-S2-C4-N5 -57°; S2-C4-N5-C6 -80°; N5-C6-C7-C8 -129°,1.31

### C[S@@](=O)C/N=C/O

conformer,shape,relative energy (kcal/mol)
1,C1-S2-C4-N5 -56°; S2-C4-N5-C6 -80°; N5-C6-O7-H14 -2°,0.00
2,C1-S2-C4-N5 -178°; S2-C4-N5-C6 86°; N5-C6-O7-H14 2°,1.29
3,C1-S2-C4-N5 64°; S2-C4-N5-C6 110°; N5-C6-O7-H14 0°,1.65
4,C1-S2-C4-N5 -56°; S2-C4-N5-C6 -79°; N5-C6-O7-H14 -180°,3.75

### C[S@@](=O)C/N=C\O

conformer,shape,relative energy (kcal/mol)
1,C1-S2-C4-N5 -43°; S2-C4-N5-C6 -61°; N5-C6-O7-H14 15°; hydrogen bond O7-H···O3 1.62 Å,0.00
2,C1-S2-C4-N5 176°; S2-C4-N5-C6 73°; N5-C6-O7-H14 -23°; hydrogen bond O7-H···O3 1.70 Å,1.88
3,C1-S2-C4-N5 -60°; S2-C4-N5-C6 -92°; N5-C6-O7-H14 175°,7.78
4,C1-S2-C4-N5 64°; S2-C4-N5-C6 178°; N5-C6-O7-H14 0°,8.14
5,C1-S2-C4-N5 64°; S2-C4-N5-C6 90°; N5-C6-O7-H14 179°,8.22

### C[S@@](=O)C/N=C/c1cccs1

conformer,shape,relative energy (kcal/mol)
1,C1-S2-C4-N5 -55°; S2-C4-N5-C6 -79°; N5-C6-C7-C8 -178°,0.00
2,C1-S2-C4-N5 62°; S2-C4-N5-C6 103°; N5-C6-C7-C8 179°,1.65
3,C1-S2-C4-N5 -55°; S2-C4-N5-C6 -82°; N5-C6-C7-C8 -2°,1.71
4,C1-S2-C4-N5 -179°; S2-C4-N5-C6 87°; N5-C6-C7-C8 -180°,1.88